Electron affinities of radicals, calculated (gas phase, 298.15 K, ±2 kJ/mol)

radical: anion | electron affinity (kJ/mol)
- CSc1ccnc(C[O])n1: CSc1ccnc(C[O-])n1 | 205.9